# Reaction thermochemistry, computed (isolated molecules, 298.15 K, machine-learned potential, ±0.7 kcal/mol)

reaction: ΔH (kcal/mol) | ΔG (kcal/mol) | log10 K
CN(C)CCCCCC#N + chlorine, ClCl ⇌ CN(C)CCCCC(Cl)C#N + hydrogen chloride, Cl: -23.6 | -23.1 | 16.9
CN(C)CCCCCC#N + water, O ⇌ CN(C)CCCCCC(N)=O: -18.8 | -6.2 | 4.6
CN(C)CCCCCC#N + chlorine, ClCl ⇌ CN(C)C(Cl)CCCCC#N + hydrogen chloride, Cl: -35.6 | -34.9 | 25.5
CN(C)CCCCCC#N + methane, C ⇌ CCC#N + CCCCN(C)C: 3.6 | 0.8 | -0.6
CN(C)CCCCCC#N + methane, C ⇌ hydrogen cyanide, C#N + CCCCCCN(C)C: 11.0 | 9.8 | -7.2
CN(C)CCCCCC(=O)O ⇌ CCCCCN(C)C + carbon dioxide, O=C=O: -5.7 | -18.7 | 13.7
CN(C)CCCCCC(=O)O + methane, C ⇌ CCCCC(=O)O + CCN(C)C: 3.3 | -1.2 | 0.9
CN(C)CCCCCC(=O)O + chlorine, ClCl ⇌ CN(C)C(Cl)CCCCC(=O)O + hydrogen chloride, Cl: -36.1 | -37.7 | 27.6
CN(C)CCCCCC(=O)O + methane, C ⇌ acetic acid, CC(=O)O + CCCCCN(C)C: 3.4 | -1.6 | 1.2
CN(C)CCCCCC(=O)O + chlorine, ClCl ⇌ CN(C)CCCCC(Cl)C(=O)O + hydrogen chloride, Cl: -26.2 | -25.5 | 18.7
CN(C)CCCCCC(=O)O + methanol, CO ⇌ COC(=O)CCCCCN(C)C + water, O: -4.2 | -4.7 | 3.5
CN(C)CCCCCC(=O)O + methylamine, CN ⇌ CNC(=O)CCCCCN(C)C + water, O: -5.3 | -6.7 | 4.9
CN(C)CCCCCC(N)=O + water, O ⇌ CN(C)CCCCCC(=O)O + ammonia, N: 2.4 | 2.9 | -2.1
CN(C)CCCCCC(N)=O + chlorine, ClCl ⇌ CN(C)CCCC(Cl)CC(N)=O + hydrogen chloride, Cl: -28.7 | -29.9 | 21.9
CN(C)CCCCCC(N)=O + methane, C ⇌ CCCC(N)=O + CCCN(C)C: 5.4 | 0.6 | -0.5
CN(C)CCCCCC(N)=O + methane, C ⇌ CCCCC(N)=O + CCN(C)C: 5.3 | 0.9 | -0.7
CN(C)CCCCCC(N)=O + chlorine, ClCl ⇌ CN(C)CC(Cl)CCCC(N)=O + hydrogen chloride, Cl: -29.5 | -29.0 | 21.3
CN(C)CCCCCC=O + methylamine, CN ⇌ CN=CCCCCCN(C)C + water, O: -3.7 | -2.4 | 1.8
CN(C)CCCCCC=O + hydrogen peroxide, OO ⇌ CN(C)CCCCCC(=O)O + water, O: -89.6 | -86.6 | 63.4
CN(C)CCCCCC=O + chlorine, ClCl ⇌ CN(C)CCC(Cl)CCC=O + hydrogen chloride, Cl: -32.6 | -32.1 | 23.5
CN(C)CCCCCC=O + methane, C ⇌ acetaldehyde, CC=O + CCCCCN(C)C: 2.5 | -0.3 | 0.2
CN(C)CCCCCC=O + methane, C ⇌ CCCCC=O + CCN(C)C: 2.6 | -0.1 | 0.1
CN(C)CCCCCC=O + hydrogen cyanide, C#N ⇌ CN(C)CCCCCC(O)C#N: -13.2 | -2.5 | 1.9
CN(C)CCCCCC=O + water, O ⇌ CN(C)CCCCCC(O)O: -6.7 | 4.5 | -3.3
CN(C)CCCCCC=O + hydrogen, [H][H] ⇌ CN(C)CCCCCCO: -18.1 | -7.8 | 5.8
CN(C)CCCCCCN + methane, C ⇌ CCCCN(C)C + CCCN: 2.4 | -0.2 | 0.2
CN(C)CCCCCCN + chlorine, ClCl ⇌ CN(C)CCCCCC(N)Cl + hydrogen chloride, Cl: -37.3 | -36.3 | 26.6
CN(C)CCCCCCN + chlorine, ClCl ⇌ CN(C)CC(Cl)CCCCN + hydrogen chloride, Cl: -32.0 | -31.8 | 23.3
CN(C)CCCCCCN + methane, C ⇌ CCCCCCN + trimethylamine, CN(C)C: 3.5 | 1.5 | -1.1
CN(C)CCCCCCl + methane, C ⇌ CCCCN(C)C + chloroethane, CCCl: 2.9 | 0.5 | -0.4
CN(C)CCCCCCl + water, O ⇌ CN(C)CCCCCO + hydrogen chloride, Cl: 5.6 | 7.4 | -5.4
CN(C)CCCCCCl ⇌ C=CCCCN(C)C + hydrogen chloride, Cl: 14.5 | 3.8 | -2.8
CN(C)CCCCCCl + chlorine, ClCl ⇌ CN(C)CCC(Cl)CCCl + hydrogen chloride, Cl: -31.8 | -31.0 | 22.7
CN(C)CCCCCCl + methane, C ⇌ CCCCCl + CCN(C)C: 2.8 | 0.4 | -0.3
CN(C)CCCCCCl + chlorine, ClCl ⇌ CN(C)CC(Cl)CCCCl + hydrogen chloride, Cl: -32.4 | -31.3 | 22.9
CN(C)CCCCCS(C)(=O)=O + chlorine, ClCl ⇌ CN(CCl)CCCCCS(C)(=O)=O + hydrogen chloride, Cl: -34.3 | -33.1 | 24.3
CN(C)CCCCCS(C)(=O)=O + chlorine, ClCl ⇌ CN(C)CCC(Cl)CCS(C)(=O)=O + hydrogen chloride, Cl: -32.1 | -31.6 | 23.2
CN(C)CCCCCS(C)(=O)=O + methane, C ⇌ CCCCCS(C)(=O)=O + trimethylamine, CN(C)C: 4.0 | 1.5 | -1.1
CN(C)CCCCCS(C)(=O)=O + methane, C ⇌ CCCCS(C)(=O)=O + CCN(C)C: 3.3 | -0.1 | 0.1
CN(C)CCCCC[N+](=O)[O-] + methane, C ⇌ CCCC[N+](=O)[O-] + CCN(C)C: 3.2 | 0.2 | -0.2
CN(C)CCCCC[N+](=O)[O-] + chlorine, ClCl ⇌ CN(C)CC(Cl)CCC[N+](=O)[O-] + hydrogen chloride, Cl: -30.2 | -29.4 | 21.6
CN(C)CCCCC[N+](=O)[O-] + methane, C ⇌ CCCN(C)C + CCC[N+](=O)[O-]: 3.3 | 0.3 | -0.2
CN(C)CCCCC[N+](=O)[O-] + 3 hydrogen, [H][H] ⇌ CN(C)CCCCCN + 2 water, O: -101.0 | -97.7 | 71.6
CN(C)CCCCC[N+](=O)[O-] + chlorine, ClCl ⇌ CN(C)CCCCC(Cl)[N+](=O)[O-] + hydrogen chloride, Cl: -25.4 | -24.5 | 18.0
COC(=O)CCCCCC(=O)OC + chlorine, ClCl ⇌ COC(=O)CCCCC(Cl)C(=O)OC + hydrogen chloride, Cl: -26.0 | -26.3 | 19.3
COC(=O)CCCCCC(=O)OC + methane, C ⇌ CCC(=O)OC + CCCCC(=O)OC: 2.9 | -1.0 | 0.7
COC(=O)CCCCCC(=O)OC + water, O ⇌ methanol, CO + COC(=O)CCCCCC(=O)O: 5.0 | 2.6 | -1.9
COC(=O)CCCCCC(=O)OC + methane, C ⇌ CCCCCCC(=O)OC + methyl formate, COC=O: 10.2 | 6.4 | -4.7
COC(=O)CCCCCC(=O)OC + chlorine, ClCl ⇌ COC(=O)CCC(Cl)CCC(=O)OC + hydrogen chloride, Cl: -32.7 | -32.8 | 24.0
COC(=O)CCCCCC(C)C + chlorine, ClCl ⇌ COC(=O)CC(Cl)CCCC(C)C + hydrogen chloride, Cl: -31.3 | -30.8 | 22.6
COC(=O)CCCCCC(C)C + methane, C ⇌ CCCCCC(C)C + methyl acetate, COC(C)=O: 2.6 | -1.2 | 0.9
COC(=O)CCCCCC(C)C + chlorine, ClCl ⇌ COC(=O)CCCCC(Cl)C(C)C + hydrogen chloride, Cl: -31.8 | -31.1 | 22.8
COC(=O)CCCCCC(C)C + water, O ⇌ CC(C)CCCCCC(=O)O + methanol, CO: 4.5 | 2.8 | -2.0
COC(=O)CCCCCC(F)(F)F + water, O ⇌ methanol, CO + O=C(O)CCCCCC(F)(F)F: 4.4 | 3.6 | -2.6
COC(=O)CCCCCC(F)(F)F + chlorine, ClCl ⇌ COC(=O)CCCCC(Cl)C(F)(F)F + hydrogen chloride, Cl: -25.1 | -23.2 | 17.0
COC(=O)CCCCCC(F)(F)F + methane, C ⇌ CCCCCCC(F)(F)F + methyl formate, COC=O: 9.5 | 7.2 | -5.3
COC(=O)CCCCCC(F)(F)F + chlorine, ClCl ⇌ COC(=O)CCC(Cl)CCC(F)(F)F + hydrogen chloride, Cl: -31.8 | -30.0 | 22.0
COC(=O)CCCCCC(F)(F)F + methane, C ⇌ CCC(F)(F)F + CCCCC(=O)OC: 2.2 | 0.0 | 0.0
COC(=O)CCCCCCN + water, O ⇌ methanol, CO + NCCCCCCC(=O)O: 4.9 | 3.6 | -2.7
COC(=O)CCCCCCN + chlorine, ClCl ⇌ NCCCCCCC(=O)OCCl + hydrogen chloride, Cl: -28.0 | -25.8 | 18.9
COC(=O)CCCCCCN + chlorine, ClCl ⇌ COC(=O)CCCCCC(N)Cl + hydrogen chloride, Cl: -37.2 | -36.2 | 26.5
COC(=O)CCCCCCN + methane, C ⇌ CCCCC(=O)OC + CCCN: 2.2 | -0.2 | 0.2
COC(=O)CCCCCCN + methane, C ⇌ CCC(=O)OC + CCCCCN: 2.3 | -0.6 | 0.4